Computed bonds broken and formed (gas phase, 298.15 K, bond dissociation enthalpies in kJ/mol, machine-learned potential, ±2 kJ/mol)

CCc1ncon1 + hydrogen peroxide, OO -> water, O + OCCc1ncon1
Broken: H-C in CCc1ncon1 428, O-O in hydrogen peroxide, OO 210
Formed: H-O in water, O 496, C-O in OCCc1ncon1 403
ΔH = 638 - 899 = -261 kJ/mol

O=C(O)CC(=O)OO[N+](=O)[O-] + chlorine, ClCl -> O=C(O)C(Cl)C(=O)OO[N+](=O)[O-] + hydrogen chloride, Cl
Broken: C-H in O=C(O)CC(=O)OO[N+](=O)[O-] 397, Cl-Cl in chlorine, ClCl 242
Formed: C-Cl in O=C(O)C(Cl)C(=O)OO[N+](=O)[O-] 291, H-Cl in hydrogen chloride, Cl 431
ΔH = 639 - 722 = -83 kJ/mol

C[Si](C)(C)CC(=O)OCS + chloromethane, CCl -> COCS + C[Si](C)(C)CC(=O)Cl
Broken: O-C in C[Si](C)(C)CC(=O)OCS 418, C-Cl in chloromethane, CCl 350
Formed: O-C in COCS 351, C-Cl in C[Si](C)(C)CC(=O)Cl 354
ΔH = 768 - 705 = 63 kJ/mol